# Heats of reaction, computed (gas phase, 298.15 K, from a machine-learned potential, ±0.8 kcal/mol)

reaction                                                                                           type                                             reaction enthalpy (kcal/mol)  ΔG (kcal/mol)
COc1ccc2cc(OC)oc2c1 + chlorine (ClCl) = COc1ccc2cc(OCCl)oc2c1 + hydrogen chloride (Cl)             chlorination of a saturated carbon               -28.7                         -27.8
COc1ccc2cc(OC)oc2c1 + chlorine (ClCl) = COc1cc2cc(Cl)c(OC)cc2o1 + hydrogen chloride (Cl)           chlorination of the aromatic ring                -27.3                         -26.8
COc1ccc2cc(OC)oc2c1 + chlorine (ClCl) = COc1cc2ccc(OCCl)cc2o1 + hydrogen chloride (Cl)             chlorination of a saturated carbon               -30.3                         -29.6
COc1ccc2cc(OC)oc2c1 + nitric acid (O[N+](=O)[O-]) = COc1ccc2c([N+](=O)[O-])c(OC)oc2c1 + water (O)  nitration of the aromatic ring with nitric acid  -26.7                         -25.6